# Proton affinities, calculated (gas phase, 298.15 K, from a machine-learned potential, ±0.5 kcal/mol)

## O=CCOC(=O)CO

ion formed	atom	proton affinity (kcal/mol)
O=CCOC(=[OH+])CO	O	198.0
O=CCOC(=O)C[OH2+]	O	190.8
O=CC[OH+]C(=O)CO	O	181.3

## C#CC=NOC(C)=O

ion formed	atom	proton affinity (kcal/mol)
C#CC=[NH+]OC(C)=O	N	205.8

## C#CCCC(=O)ON=C

ion formed	atom	proton affinity (kcal/mol)
C#CCCC(=[OH+])ON=C	O	203.3
C#CCCC(=O)O[NH+]=C	N	203.0
C#CCCC(=O)[OH+]N=C	O	181.5